## Calculated isomers of C12H13N (gas phase, 298.15 K, from a machine-learned potential, ±1 kJ/mol)

{"isomer": "CCc1cccc(/C=C/CC#N)c1", "enthalpy_above_the_lowest_of_these_kj_per_mol": 0}
{"isomer": "CCc1cccc(/C=C\\CC#N)c1", "enthalpy_above_the_lowest_of_these_kj_per_mol": 7}